# Enthalpies of isomers of C13H18N2O (calculated, isolated molecules, 298.15 K, ±0.3 kcal/mol)

| isomer | enthalpy above the lowest of these (kcal/mol) |
| --- | --- |
| CNc1ccc2c(c1)[C@@H](C)CC[C@H]2/C=N/O | 0.0 |
| CNc1ccc2c(c1)[C@@H](C)CC[C@@H]2/C=N/O | 0.3 |
| CNc1ccc2c(c1)[C@@H](C)CC[C@H]2/C=N\O | 0.8 |
| CNc1ccc2c(c1)[C@@H](C)CC[C@@H]2/C=N\O | 1.0 |